# Conformers (calculated, isolated molecules, atoms numbered as in the SMILES, hydrogens last, ±0.1 kcal/mol)

## O[C@H]1CC[C@H]1c1ccncc1

conformer: shape, ΔE (kcal/mol)
1: H12-O1-C2-C3 -58°; C4-C5-C6-C7 -178°, 0.00
2: H12-O1-C2-C3 -163°; C4-C5-C6-C7 -146°, 0.61
3: H12-O1-C2-C3 71°; C4-C5-C6-C7 -139°, 2.23
4: H12-O1-C2-C3 85°; C4-C5-C6-C7 -173°, 2.27
5: H12-O1-C2-C3 -59°; C4-C5-C6-C7 -28°, 2.45

## O[C@H]1CC[C@@H]1c1ccncc1

1: H12-O1-C2-C3 -50°; C4-C5-C6-C7 -150°, 0.00
2: H12-O1-C2-C3 175°; C4-C5-C6-C7 -48°, 0.02
3: H12-O1-C2-C3 -175°; C4-C5-C6-C7 -34°, 3.08
4: H12-O1-C2-C3 72°; C4-C5-C6-C7 -18°, 3.24

## OCC[C@H]1CCC=C1c1ccccc1

1: H15-O1-C2-C3 63°; O1-C2-C3-C4 65°; C2-C3-C4-C5 81°; C7-C8-C9-C10 -161°, 0.00
2: H15-O1-C2-C3 -178°; O1-C2-C3-C4 62°; C2-C3-C4-C5 64°; C7-C8-C9-C10 -142°, 0.08
3: H15-O1-C2-C3 58°; O1-C2-C3-C4 -74°; C2-C3-C4-C5 -56°; C7-C8-C9-C10 -161°, 0.30
4: H15-O1-C2-C3 177°; O1-C2-C3-C4 179°; C2-C3-C4-C5 64°; C7-C8-C9-C10 38°, 0.86
5: H15-O1-C2-C3 180°; O1-C2-C3-C4 -63°; C2-C3-C4-C5 84°; C7-C8-C9-C10 22°, 0.96

## N#C[C@H]1CC[C@]2(Cl)CCCC[C@H]2N(C(O)(O)c2nc[nH]n2)C1

1: C12-N13-C14-O15 -76°; N13-C14-O15-H37 -159°; N13-C14-O16-H38 63°; N13-C14-C17-N18 -72°; C5 on C6 equatorial; Cl7 on C6 axial; N13 on C12 equatorial, 0.00
2: C12-N13-C14-O15 -64°; N13-C14-O15-H37 173°; N13-C14-O16-H38 -82°; N13-C14-C17-N18 83°; C5 on C6 equatorial; Cl7 on C6 axial; N13 on C12 equatorial; hydrogen bond O16-H···N18 2.22 Å, 0.32
3: C12-N13-C14-O15 54°; N13-C14-O15-H37 75°; N13-C14-O16-H38 172°; N13-C14-C17-N18 98°; C5 on C6 equatorial; Cl7 on C6 axial; N13 on C12 equatorial, 0.36
4: C12-N13-C14-O15 -62°; N13-C14-O15-H37 122°; N13-C14-O16-H38 159°; N13-C14-C17-N18 67°; C5 on C6 equatorial; Cl7 on C6 axial; N13 on C12 equatorial; hydrogen bond O15-H···N21 2.04 Å, 2.93
5: C12-N13-C14-O15 153°; N13-C14-O15-H37 126°; N13-C14-O16-H38 164°; N13-C14-C17-N18 57°; C5 on C6 equatorial; Cl7 on C6 axial; N13 on C12 equatorial; hydrogen bond O15-H···N21 2.04 Å, 4.07

## N#C[C@H]1CC[C@]2(Cl)CCCC[C@@H]2N(C(O)(O)c2nc[nH]n2)C1

1: C12-N13-C14-O15 45°; N13-C14-O15-H37 76°; N13-C14-O16-H38 -174°; N13-C14-C17-N18 -81°; hydrogen bond O15-H···N18 2.25 Å, 0.00
2: C12-N13-C14-O15 -72°; N13-C14-O15-H37 -139°; N13-C14-O16-H38 56°; N13-C14-C17-N18 121°; hydrogen bond O15-H···N18 2.16 Å, 0.37
3: C12-N13-C14-O15 -58°; N13-C14-O15-H37 145°; N13-C14-O16-H38 -64°; N13-C14-C17-N18 -119°; hydrogen bond O15-H···N18 2.22 Å, 2.42
4: C12-N13-C14-O15 -52°; N13-C14-O15-H37 -68°; N13-C14-O16-H38 159°; N13-C14-C17-N18 59°; C5 on C6 equatorial; Cl7 on C6 axial; N13 on C12 axial, 3.90

## N#C[C@H]1CC[C@@]2(Cl)CCCC[C@H]2N(C(O)(O)c2nc[nH]n2)C1

1: C12-N13-C14-O15 74°; N13-C14-O15-H37 161°; N13-C14-O16-H38 -46°; N13-C14-C17-N18 -150°; C5 on C6 axial; Cl7 on C6 equatorial; N13 on C12 equatorial; hydrogen bond O15-H···N18 2.22 Å, 0.00
2: C12-N13-C14-O15 -35°; N13-C14-O15-H37 -50°; N13-C14-O16-H38 -155°; N13-C14-C17-N18 -50°; C5 on C6 axial; Cl7 on C6 equatorial; N13 on C12 equatorial; hydrogen bond O16-H···N21 2.18 Å, 0.20
3: C12-N13-C14-O15 -180°; N13-C14-O15-H37 90°; N13-C14-O16-H38 175°; N13-C14-C17-N18 -90°; C5 on C6 axial; Cl7 on C6 equatorial; N13 on C12 equatorial; hydrogen bond O15-H···N18 2.08 Å, 1.00
4: C12-N13-C14-O15 -162°; N13-C14-O15-H37 76°; N13-C14-O16-H38 167°; N13-C14-C17-N18 97°; C5 on C6 axial; Cl7 on C6 equatorial; N13 on C12 equatorial, 4.37
5: C12-N13-C14-O15 -37°; N13-C14-O15-H37 110°; N13-C14-O16-H38 -171°; N13-C14-C17-N18 -98°; C5 on C6 axial; Cl7 on C6 equatorial; N13 on C12 equatorial; hydrogen bond O15-H···N18 2.07 Å, 6.30